Computed enthalpies of homolysis (isolated molecules, 298.15 K, some bonds left out, from a machine-learned potential, ±0.02 eV)

NCCC(F)C1CC1:

bond	radicals formed	enthalpy of homolysis (eV)
C-N	[NH2] (amino radical) + [CH2]CC(F)C1CC1	3.731
C-C	[CH2]N + [CH2]C(F)C1CC1	3.652
C-C	[CH2]CN + F[CH]C1CC1	3.939
C-F	NCC[CH]C1CC1 + [F] (fluorine atom)	4.911
C-C	NCC[CH]F + [CH]1CC1	4.389
N-H	[NH]CCC(F)C1CC1 + [H] (hydrogen atom)	4.335
C-H	N[CH]CC(F)C1CC1 + [H] (hydrogen atom)	4.012
C-H	NC[CH]C(F)C1CC1 + [H] (hydrogen atom)	4.370
C-H	NCC[C](F)C1CC1 + [H] (hydrogen atom)	4.200
C-H	NCCC(F)[C]1CC1 + [H] (hydrogen atom)	4.674
C-H	NCCC(F)C1[CH]C1 + [H] (hydrogen atom)	4.746

COC(=CC#N)C1CC1:

bond	radicals formed	enthalpy of homolysis (eV)
C-O	[CH3] (methyl radical) + N#CC=C([O])C1CC1	2.554
C-O	C[O] (methoxy radical) + N#CC=[C]C1CC1	4.382
C-C	[CH]=C(OC)C1CC1 + [C]#N	5.895
C-C	CO[C]=CC#N + [CH]1CC1	4.918
C-H	[CH2]OC(=CC#N)C1CC1 + [H] (hydrogen atom)	4.336
C-H	COC(=[C]C#N)C1CC1 + [H] (hydrogen atom)	4.635
C-H	COC(=CC#N)[C]1CC1 + [H] (hydrogen atom)	4.216
C-H	COC(=CC#N)C1[CH]C1 + [H] (hydrogen atom)	4.713

C=NC(=O)CCF:

bond	radicals formed	enthalpy of homolysis (eV)
C-N	C=[N] + O=[C]CCF	3.234
C-C	C=N[C]=O + [CH2]CF	3.061
C-C	[CH2]C(=O)N=C + [CH2]F	3.743
C-F	[CH2]CC(=O)N=C + [F] (fluorine atom)	4.862
C-H	[CH]=NC(=O)CCF + [H] (hydrogen atom)	4.282
C-H	C=NC(=O)[CH]CF + [H] (hydrogen atom)	4.082
C-H	C=NC(=O)C[CH]F + [H] (hydrogen atom)	4.336

Oc1cccc(S)c1:

bond	radicals formed	enthalpy of homolysis (eV)
C-O	[OH] (hydroxyl radical) + Sc1c[c]ccc1	4.833
C-S	Oc1c[c]ccc1 + [SH] (sulfanyl radical)	3.804
O-H	[O]c1cccc(S)c1 + [H] (hydrogen atom)	3.809
C-H	Oc1[c]ccc(S)c1 + [H] (hydrogen atom)	4.945
C-H	Oc1c[c]cc(S)c1 + [H] (hydrogen atom)	4.886
C-H	Oc1cc[c]c(S)c1 + [H] (hydrogen atom)	4.942
S-H	Oc1cccc([S])c1 + [H] (hydrogen atom)	3.485
C-H	Oc1[c]c(S)ccc1 + [H] (hydrogen atom)	4.931

CCC(C)Cl:

bond	radicals formed	enthalpy of homolysis (eV)
C-C	[CH3] (methyl radical) + [CH2]C(C)Cl	3.893
C-C	[CH2]C (ethyl radical) + C[CH]Cl	3.808
C-C	CC[CH]Cl + [CH3] (methyl radical)	3.859
C-Cl	C[CH]CC + [Cl] (chlorine atom)	3.717
C-H	[CH2]CC(C)Cl + [H] (hydrogen atom)	4.412
C-H	C[CH]C(C)Cl + [H] (hydrogen atom)	4.241
C-H	CC[C](C)Cl + [H] (hydrogen atom)	4.188
C-H	[CH2]C(Cl)CC + [H] (hydrogen atom)	4.406

CCOC(=O)C(O)OC:

bond	radicals formed	enthalpy of homolysis (eV)
C-C	[CH3] (methyl radical) + [CH2]OC(=O)C(O)OC	3.951
C-O	CC[O] + COC(O)[C]=O	4.447
C-C	CCO[C]=O + CO[CH]O	3.852
C-O	CCOC(=O)[CH]OC + [OH] (hydroxyl radical)	3.949
C-O	CCOC(=O)[CH]O + C[O] (methoxy radical)	3.296
C-O	CCOC(=O)C([O])O + [CH3] (methyl radical)	3.681
C-H	[CH2]COC(=O)C(O)OC + [H] (hydrogen atom)	4.469
C-H	C[CH]OC(=O)C(O)OC + [H] (hydrogen atom)	4.263
C-H	CCOC(=O)[C](O)OC + [H] (hydrogen atom)	3.715
O-H	CCOC(=O)C([O])OC + [H] (hydrogen atom)	4.714
C-H	[CH2]OC(O)C(=O)OCC + [H] (hydrogen atom)	4.235

C#CCC=CCC(N)=O:

bond	radicals formed	enthalpy of homolysis (eV)
C-C	[C]#C + [CH2]C=CCC(N)=O	4.776
C-C	C#C[CH2] + [CH]=CCC(N)=O	3.928
C-C	[CH]=CCC#C + [CH2]C(N)=O	4.293
C-C	C#CCC=C[CH2] + N[C]=O	3.178
C-N	C#CCC=CC[C]=O + [NH2] (amino radical)	4.305
C-H	[C]#CCC=CCC(N)=O + [H] (hydrogen atom)	5.792
C-H	C#C[CH]C=CCC(N)=O + [H] (hydrogen atom)	3.416
C-H	C#CC[C]=CCC(N)=O + [H] (hydrogen atom)	4.767
C-H	C#CCC=[C]CC(N)=O + [H] (hydrogen atom)	4.733
C-H	C#CCC=C[CH]C(N)=O + [H] (hydrogen atom)	3.646
N-H	C#CCC=CCC([NH])=O + [H] (hydrogen atom)	4.902

C=CC1CCN(SC)C1:

bond	radicals formed	enthalpy of homolysis (eV)
C-C	[CH]=C (vinyl radical) + CSN1C[CH]CC1	4.215
N-S	C=CC1CC[N]C1 + C[S]	2.492
C-S	C=CC1CCN([S])C1 + [CH3] (methyl radical)	2.372
C-H	[CH]=CC1CCN(SC)C1 + [H] (hydrogen atom)	4.798
C-H	C=[C]C1CCN(SC)C1 + [H] (hydrogen atom)	4.663
C-H	C=C[C]1CCN(SC)C1 + [H] (hydrogen atom)	3.562
C-H	C=CC1[CH]CN(SC)C1 + [H] (hydrogen atom)	4.231
C-H	C=CC1C[CH]N(SC)C1 + [H] (hydrogen atom)	3.926
C-H	[CH2]SN1CCC(C=C)C1 + [H] (hydrogen atom)	4.067
C-H	C=CC1[CH]N(SC)CC1 + [H] (hydrogen atom)	3.925